## Conformers of CCOc1snnc1/N=C/c1ncnnc1F, computed (isolated molecules, atoms numbered as in the SMILES, hydrogens last, machine-learned potential, ±0.4 kJ/mol)

{"conformer": "1", "shape": "C1-C2-O3-C4 180°; C2-O3-C4-S5 179°; N7-C8-N9-C10 0°; N9-C10-C11-N12 179°", "relative_energy_kj_per_mol": 0.0}
{"conformer": "2", "shape": "C1-C2-O3-C4 74°; C2-O3-C4-S5 -171°; N7-C8-N9-C10 -5°; N9-C10-C11-N12 179°", "relative_energy_kj_per_mol": 0.2}
{"conformer": "3", "shape": "C1-C2-O3-C4 -180°; C2-O3-C4-S5 0°; N7-C8-N9-C10 1°; N9-C10-C11-N12 179°", "relative_energy_kj_per_mol": 3.8}
{"conformer": "4", "shape": "C1-C2-O3-C4 180°; C2-O3-C4-S5 -178°; N7-C8-N9-C10 -2°; N9-C10-C11-N12 -4°", "relative_energy_kj_per_mol": 5.9}